Geometry and vibrations of C=C(C)CC(=S)OCC=O, C7H10O2S (calculated, isolated molecules, Å, at the energy minimum)

20
C=C(C)CC(=S)OCC=O C7H10O2S
C 0.4956 1.7081 2.0153
C 0.7058 1.3678 0.7435
C 0.1229 2.1241 -0.4107
C 1.5741 0.1820 0.3952
C 0.8291 -0.8439 -0.4158
S 1.1521 -1.2280 -1.9643
O -0.1389 -1.3884 0.3316
C -0.9987 -2.3262 -0.2807
C -2.0287 -1.6742 -1.1722
O -2.1807 -0.4870 -1.2784
H -0.1069 2.5696 2.2681
H 0.9181 1.1358 2.8295
H 0.9047 2.4228 -1.1109
H -0.3986 3.0144 -0.0669
H -0.5832 1.4999 -0.9601
H 1.9236 -0.2969 1.3109
H 2.4338 0.5031 -0.1896
H -1.5192 -2.8326 0.5324
H -0.4360 -3.0583 -0.8623
H -2.6690 -2.3922 -1.7146

Frequencies (harmonic, cm-1): 27, 58, 77, 97, 126, 150, 198, 283, 308, 309, 385, 420, 467, 530, 621, 691, 744, 766, 817, 840, 876, 915, 937, 994, 1038, 1070, 1099, 1110, 1178, 1243, 1272, 1306, 1310, 1355, 1398, 1408, 1421, 1451, 1460, 1470, 1491, 1503, 1708, 1801, 2938, 3033, 3054, 3057, 3100, 3111, 3120, 3131, 3144, 3234
Zero-point energy: 99.6 kcal/mol
Entropy at 298.15 K (vibrations below 60 cm^-1 counted as 60): 442.3 J/(mol K)
Rotational constants (GHz): 1.501, 0.865, 0.743